Computed electron affinities of radicals (isolated molecules, 298.15 K, from a machine-learned potential, ±2 kJ/mol)

radical                      anion                         electron affinity (kJ/mol)
O=C[C]1CC(Cc2ccccc2)C(=O)O1  O=C[C-]1CC(Cc2ccccc2)C(=O)O1  193.3
O=CC1C[C](C(=O)O)OC1=O       O=CC1C[C-](C(=O)O)OC1=O       200.4
O=CC1C[C](Cc2ccccc2)C(=O)O1  O=CC1C[C-](Cc2ccccc2)C(=O)O1  213.2
O=C[C]1CC(Br)C(=O)O1         O=C[C-]1CC(Br)C(=O)O1         214.0
O=C[C]1CC(Cl)C(=O)O1         O=C[C-]1CC(Cl)C(=O)O1         215.4
O=C[C]1CC(C(F)(F)F)C(=O)O1   O=C[C-]1CC(C(F)(F)F)C(=O)O1   219.2
O=CC1C[C](Cl)C(=O)O1         O=CC1C[C-](Cl)C(=O)O1         230.5
O=CC1C[C](Br)C(=O)O1         O=CC1C[C-](Br)C(=O)O1         238.5
O=CC1C[C](C(F)(F)F)C(=O)O1   O=CC1C[C-](C(F)(F)F)C(=O)O1   294.3
O=C[C]1CC(Br)OC1=O           O=C[C-]1CC(Br)OC1=O           322.1
O=C[C]1CC(C(=O)O)OC1=O       O=C[C-]1CC(C(=O)O)OC1=O       331.1
[O]C(=O)C1CC(C=O)C(=O)O1     O=CC1CC(C(=O)[O-])OC1=O       418.1